## Heats of reaction, computed (gas phase, 298.15 K, machine-learned potential, ±3 kJ/mol)

reaction	type	reaction enthalpy (kJ/mol)	ΔG (kJ/mol)	log10 K
NC(Br)C(=O)OCF + ClCl (chlorine) = NC(Cl)(Br)C(=O)OCF + Cl (hydrogen chloride)	chlorination of a saturated carbon	-94.6	-90.7	15.9
NC(Br)C(=O)OCF + C (methane) = CC(=O)OCF + NCBr	exchange of groups with methane	3.2	-8.0	1.4
NC(Br)C(=O)OCF + O (water) = NC(Br)C(=O)O + OCF	hydrolysis of the C(=O)-O bond	-0.8	-5.4	1.0
NC(Br)C(=O)OCF + C (methane) = CC(N)Br + O=COCF	exchange of groups with methane	20.1	12.0	-2.1
NC(Br)C(=O)OCF + Cl (hydrogen chloride) = NC(Cl)C(=O)OCF + Br (hydrogen bromide)	exchange of bromine for chlorine	11.3	11.2	-2.0
NC(Br)C(=O)OCF + ClCl (chlorine) = NC(Br)C(=O)OC(F)Cl + Cl (hydrogen chloride)	chlorination of a saturated carbon	-116.3	-112.2	19.7
NC(Br)C(=O)OCF + N (ammonia) = NC(N)C(=O)OCF + Br (hydrogen bromide)	exchange of bromine for amino	14.9	17.4	-3.0
NC(Br)C(=O)OCO + C (methane) = CC(N)Br + O=COCO	exchange of groups with methane	21.2	13.3	-2.3
NC(Br)C(=O)OCO + ClCl (chlorine) = NC(Cl)(Br)C(=O)OCO + Cl (hydrogen chloride)	chlorination of a saturated carbon	-91.3	-87.9	15.4
NC(Br)C(=O)OCO + C (methane) = CC(=O)OCO + NCBr	exchange of groups with methane	5.1	-6.4	1.1
NC(Br)C(=O)OCO + O (water) = NC(Br)C(=O)O + OCO	hydrolysis of the C(=O)-O bond	16.2	11.2	-2.0
NC(Br)C(=O)OCO + ClCl (chlorine) = NC(Br)C(=O)OC(O)Cl + Cl (hydrogen chloride)	chlorination of a saturated carbon	-118.4	-116.0	20.3
NC(Br)C(=O)OCO = NC(Br)C(=O)OC=O + [H][H] (hydrogen)	loss of hydrogen from the alcohol	66.4	27.6	-4.8
NC(Br)C(=O)OCO + N (ammonia) = NC(N)C(=O)OCO + Br (hydrogen bromide)	exchange of bromine for amino	16.4	19.1	-3.3
NC(Br)C(=O)OCO + Cl (hydrogen chloride) = NC(Cl)C(=O)OCO + Br (hydrogen bromide)	exchange of bromine for chlorine	11.3	11.2	-2.0
NC(Br)C(=O)OCS + ClCl (chlorine) = NC(Cl)(Br)C(=O)OCS + Cl (hydrogen chloride)	chlorination of a saturated carbon	-96.5	-93.2	16.3
NC(Br)C(=O)OCS + Cl (hydrogen chloride) = NC(Cl)C(=O)OCS + Br (hydrogen bromide)	exchange of bromine for chlorine	11.3	10.7	-1.9
NC(Br)C(=O)OCS + N (ammonia) = NC(N)C(=O)OCS + Br (hydrogen bromide)	exchange of bromine for amino	14.8	16.9	-3.0
NC(Br)C(=O)OCS + ClCl (chlorine) = NC(Br)C(=O)OC(S)Cl + Cl (hydrogen chloride)	chlorination of a saturated carbon	-103.0	-101.2	17.7
NC(Br)C(=O)OCS + C (methane) = CC(=O)OCS + NCBr	exchange of groups with methane	4.7	-7.5	1.3
NC(Br)C(=O)OCS + C (methane) = CC(N)Br + O=COCS	exchange of groups with methane	20.5	11.8	-2.1
NC(Br)C(=O)OCS + O (water) = NC(Br)C(=O)O + OCS	hydrolysis of the C(=O)-O bond	14.6	7.3	-1.3
NC(C(=O)O)C(=O)OCC(=O)O = COC(=O)C(N)C(=O)O + O=C=O (carbon dioxide)	loss of carbon dioxide	-29.6	-79.4	13.9
NC(C(=O)O)C(=O)OCC(=O)O + CO (methanol) = COC(=O)COC(=O)C(N)C(=O)O + O (water)	esterification with methanol	-13.9	-11.6	2.0
NC(C(=O)O)C(=O)OCC(=O)O + C (methane) = CC(N)C(=O)O (alanine) + O=COCC(=O)O	exchange of groups with methane	31.8	16.2	-2.8
NC(C(=O)O)C(=O)OCC(=O)O + ClCl (chlorine) = NC(Cl)(C(=O)O)C(=O)OCC(=O)O + Cl (hydrogen chloride)	chlorination of a saturated carbon	-110.2	-108.3	19.0
NC(C(=O)O)C(=O)OCC(=O)O + CN (methylamine) = CNC(=O)C(N)C(=O)OCC(=O)O + O (water)	condensation of the acid with methylamine	-37.3	-38.3	6.7
NC(C(=O)O)C(=O)OCC(=O)O + CO (methanol) = COC(=O)C(N)C(=O)OCC(=O)O + O (water)	esterification with methanol	-14.6	-14.0	2.5
NC(C(=O)O)C(=O)OCC(=O)O + CN (methylamine) = CNC(=O)COC(=O)C(N)C(=O)O + O (water)	condensation of the acid with methylamine	-33.9	-33.7	5.9
NC(C(=O)O)C(=O)OCC(=O)O + C (methane) = CC(=O)O (acetic acid) + NCC(=O)OCC(=O)O	exchange of groups with methane	7.9	-10.8	1.9
NC(C(=O)O)C(=O)OCC1CC1 = NCC(=O)OCC1CC1 + O=C=O (carbon dioxide)	loss of carbon dioxide	-30.3	-80.6	14.1
NC(C(=O)O)C(=O)OCC1CC1 + [H][H] (hydrogen) = CC(C)COC(=O)C(N)C(=O)O	opening of the three-membered ring with hydrogen	-159.0	-125.4	22.0
NC(C(=O)O)C(=O)OCC1CC1 + C (methane) = CC1CC1 (methylcyclopropane) + COC(=O)C(N)C(=O)O	exchange of groups with methane	25.5	14.3	-2.5
NC(C(=O)O)C(=O)OCC1CC1 + C (methane) = CC(N)C(=O)O (alanine) + O=COCC1CC1	exchange of groups with methane	28.7	15.7	-2.7
NC(C(=O)O)C(=O)OCC1CC1 + [H][H] (hydrogen) = CCCCOC(=O)C(N)C(=O)O	opening of the three-membered ring with hydrogen	-154.1	-121.1	21.2
NC(C(=O)O)C(=O)OCC1CC1 + CN (methylamine) = CNC(=O)C(N)C(=O)OCC1CC1 + O (water)	condensation of the acid with methylamine	-37.6	-36.8	6.5
NC(C(=O)O)C(=O)OCC1CC1 + ClCl (chlorine) = NC(C(=O)O)C(=O)OCC1(Cl)CC1 + Cl (hydrogen chloride)	chlorination of a saturated carbon	-120.2	-117.5	20.6
NC(C(=O)O)C(=O)OCC1CC1 + ClCl (chlorine) = NC(C(=O)O)C(=O)OC(Cl)C1CC1 + Cl (hydrogen chloride)	chlorination of a saturated carbon	-119.2	-118.7	20.8
NC(C(=O)O)C(=O)OCCc1ccccc1 + O (water) = NC(C(=O)O)C(=O)O + OCCc1ccccc1 ((2-hydroxyethyl)benzene)	hydrolysis of the C(=O)-O bond	8.1	0.8	-0.1
NC(C(=O)O)C(=O)OCCc1ccccc1 + CO (methanol) = COC(=O)C(N)C(=O)OCCc1ccccc1 + O (water)	esterification with methanol	-20.6	-16.8	2.9
NC(C(=O)O)C(=O)OCCc1ccccc1 + ClCl (chlorine) = NC(Cl)(C(=O)O)C(=O)OCCc1ccccc1 + Cl (hydrogen chloride)	chlorination of a saturated carbon	-108.6	-106.2	18.6
NC(C(=O)O)C(=O)OCCc1ccccc1 + O[N+](=O)[O-] (nitric acid) = NC(C(=O)O)C(=O)OCCc1ccccc1[N+](=O)[O-] + O (water)	nitration of the aromatic ring with nitric acid	-115.7	-108.4	19.0
NC(C(=O)O)C(=O)OCCc1ccccc1 + C (methane) = CC(N)C(=O)O (alanine) + O=COCCc1ccccc1	exchange of groups with methane	28.9	13.2	-2.3
NC(C(=O)O)C(=O)OCCc1ccccc1 + C (methane) = CCc1ccccc1 (ethylbenzene) + COC(=O)C(N)C(=O)O	exchange of groups with methane	26.0	10.4	-1.8
NC(C(=O)O)C(=O)OCCc1ccccc1 + O[N+](=O)[O-] (nitric acid) = NC(C(=O)O)C(=O)OCCc1cccc([N+](=O)[O-])c1 + O (water)	nitration of the aromatic ring with nitric acid	-141.6	-131.1	23.0
NC(C(=O)O)C(=O)OCCc1ccccc1 + ClCl (chlorine) = NC(C(=O)O)C(=O)OC(Cl)Cc1ccccc1 + Cl (hydrogen chloride)	chlorination of a saturated carbon	-125.7	-123.6	21.6
NC(C(=O)O)C(=O)OCCl + ClCl (chlorine) = NC(C(=O)O)C(=O)OC(Cl)Cl + Cl (hydrogen chloride)	chlorination of a saturated carbon	-106.4	-102.8	18.0
NC(C(=O)O)C(=O)OCCl + C (methane) = CC(N)C(=O)O (alanine) + O=COCCl	exchange of groups with methane	27.6	15.2	-2.7
NC(C(=O)O)C(=O)OCCl + CN (methylamine) = CNC(=O)C(N)C(=O)OCCl + O (water)	condensation of the acid with methylamine	-46.4	-44.0	7.7
NC(C(=O)O)C(=O)OCCl = NCC(=O)OCCl + O=C=O (carbon dioxide)	loss of carbon dioxide	-33.3	-82.7	14.5
NC(C(=O)O)C(=O)OCCl + ClCl (chlorine) = NC(Cl)(C(=O)O)C(=O)OCCl + Cl (hydrogen chloride)	chlorination of a saturated carbon	-120.2	-114.6	20.1
NC(C(=O)O)C(=O)OCCl + O (water) = NC(C(=O)O)C(=O)O + OCCl	hydrolysis of the C(=O)-O bond	-14.4	-16.9	3.0
NC(C(=O)O)C(=O)OCCl + C (methane) = CC(=O)OCCl + NCC(=O)O (glycine)	exchange of groups with methane	4.4	-12.4	2.2
NC(C(=O)O)C(=O)OCCl + CO (methanol) = COC(=O)C(N)C(=O)OCCl + O (water)	esterification with methanol	-24.0	-19.8	3.5
NC(C(=O)O)C(=O)OCO + O (water) = NC(C(=O)O)C(=O)O + OCO	hydrolysis of the C(=O)-O bond	3.1	1.2	-0.2
NC(C(=O)O)C(=O)OCO = NC(C(=O)O)C(=O)OC=O + [H][H] (hydrogen)	loss of hydrogen from the alcohol	71.3	30.2	-5.3
NC(C(=O)O)C(=O)OCO + ClCl (chlorine) = NC(Cl)(C(=O)O)C(=O)OCO + Cl (hydrogen chloride)	chlorination of a saturated carbon	-103.4	-99.9	17.5
NC(C(=O)O)C(=O)OCO = NCC(=O)OCO + O=C=O (carbon dioxide)	loss of carbon dioxide	-34.0	-82.0	14.4
NC(C(=O)O)C(=O)OCO + CN (methylamine) = CNC(=O)C(N)C(=O)OCO + O (water)	condensation of the acid with methylamine	-40.6	-38.5	6.7
NC(C(=O)O)C(=O)OCO + CO (methanol) = COC(=O)C(N)C(=O)OCO + O (water)	esterification with methanol	-17.7	-14.2	2.5
NC(C(=O)O)C(=O)OCO + C (methane) = CC(N)C(=O)O (alanine) + O=COCO	exchange of groups with methane	26.7	16.0	-2.8
NC(C(=O)O)C(=O)OCO + C (methane) = CC(=O)O (acetic acid) + NCC(=O)OCO	exchange of groups with methane	4.0	-10.6	1.8
NC(C(=O)O)C(=O)OCS + O (water) = NC(C(=O)O)C(=O)O + OCS	hydrolysis of the C(=O)-O bond	-2.0	-5.8	1.0
NC(C(=O)O)C(=O)OCS + CO (methanol) = COC(=O)C(N)C(=O)OCS + O (water)	esterification with methanol	-23.0	-19.0	3.3
NC(C(=O)O)C(=O)OCS = NCC(=O)OCS + O=C=O (carbon dioxide)	loss of carbon dioxide	-38.2	-86.6	15.2
NC(C(=O)O)C(=O)OCS + C (methane) = CC(N)C(=O)O (alanine) + O=COCS	exchange of groups with methane	22.5	11.4	-2.0
NC(C(=O)O)C(=O)OCS + ClCl (chlorine) = NC(C(=O)O)C(=O)OC(S)Cl + Cl (hydrogen chloride)	chlorination of a saturated carbon	-101.8	-101.7	17.8
NC(C(=O)O)C(=O)OCS + CN (methylamine) = CNC(=O)C(N)C(=O)OCS + O (water)	condensation of the acid with methylamine	-39.9	-37.9	6.6
NC(C(=O)O)C(=O)OCS + ClCl (chlorine) = NC(Cl)(C(=O)O)C(=O)OCS + Cl (hydrogen chloride)	chlorination of a saturated carbon	-103.0	-99.5	17.4
NC(C(=O)O)C(=O)OCS + C (methane) = CC(=O)OCS + NCC(=O)O (glycine)	exchange of groups with methane	-0.2	-15.5	2.7
NC(C(=O)O)C(=O)OCc1ccccc1 + ClCl (chlorine) = NC(C(=O)O)C(=O)OCc1ccc(Cl)cc1 + Cl (hydrogen chloride)	chlorination of the aromatic ring	-122.2	-120.8	21.2
NC(C(=O)O)C(=O)OCc1ccccc1 + CN (methylamine) = CNC(=O)C(N)C(=O)OCc1ccccc1 + O (water)	condensation of the acid with methylamine	-38.8	-38.3	6.7
NC(C(=O)O)C(=O)OCc1ccccc1 = NCC(=O)OCc1ccccc1 + O=C=O (carbon dioxide)	loss of carbon dioxide	-30.1	-81.0	14.2
NC(C(=O)O)C(=O)OCc1ccccc1 + C (methane) = COC(=O)C(N)C(=O)O + Cc1ccccc1 (toluene)	exchange of groups with methane	19.8	3.4	-0.6
NC(C(=O)O)C(=O)OCc1ccccc1 + ClCl (chlorine) = NC(C(=O)O)C(=O)OCc1cccc(Cl)c1 + Cl (hydrogen chloride)	chlorination of the aromatic ring	-123.2	-119.7	21.0
NC(C(=O)O)C(=O)OCc1ccccc1 + ClCl (chlorine) = NC(C(=O)O)C(=O)OC(Cl)c1ccccc1 + Cl (hydrogen chloride)	chlorination of a saturated carbon	-113.3	-114.0	20.0
NC(C(=O)O)C(=O)OCc1ccccc1 + O (water) = NC(C(=O)O)C(=O)O + OCc1ccccc1 (benzyl alcohol)	hydrolysis of the C(=O)-O bond	11.1	3.1	-0.5
NC(C(=O)O)C(=O)OCc1ccccc1 + O[N+](=O)[O-] (nitric acid) = NC(C(=O)O)C(=O)OCc1cccc([N+](=O)[O-])c1 + O (water)	nitration of the aromatic ring with nitric acid	-125.6	-119.5	20.9
NC(C(=O)OCC(=O)O)C1CC1 + ClCl (chlorine) = NC(C(=O)OC(Cl)C(=O)O)C1CC1 + Cl (hydrogen chloride)	chlorination of a saturated carbon	-101.7	-99.2	17.4
NC(C(=O)OCC(=O)O)C1CC1 + C (methane) = CC(N)C1CC1 + O=COCC(=O)O	exchange of groups with methane	36.4	26.6	-4.7
NC(C(=O)OCC(=O)O)C1CC1 + ClCl (chlorine) = NC(C(=O)OCC(=O)O)C1CC1Cl + Cl (hydrogen chloride)	chlorination of a saturated carbon	-115.3	-112.8	19.8
NC(C(=O)OCC(=O)O)C1CC1 = COC(=O)C(N)C1CC1 + O=C=O (carbon dioxide)	loss of carbon dioxide	-31.8	-79.2	13.9
NC(C(=O)OCC(=O)O)C1CC1 + O (water) = NC(C(=O)O)C1CC1 + O=C(O)CO	hydrolysis of the C(=O)-O bond	6.2	-0.7	0.1
NC(C(=O)OCC(=O)O)C1CC1 + CO (methanol) = COC(=O)COC(=O)C(N)C1CC1 + O (water)	esterification with methanol	-22.0	-16.6	2.9
NC(C(=O)OCC(=O)O)C1CC1 + [H][H] (hydrogen) = CCCC(N)C(=O)OCC(=O)O	opening of the three-membered ring with hydrogen	-153.6	-122.3	21.4
NC(C(=O)OCC(=O)O)C1CC1 + [H][H] (hydrogen) = CC(C)C(N)C(=O)OCC(=O)O	opening of the three-membered ring with hydrogen	-160.9	-127.2	22.3
NC(C(=O)OCC(=O)O)c1ccccc1 + O (water) = NC(C(=O)O)c1ccccc1 + O=C(O)CO	hydrolysis of the C(=O)-O bond	6.6	-2.2	0.4
NC(C(=O)OCC(=O)O)c1ccccc1 + ClCl (chlorine) = NC(Cl)(C(=O)OCC(=O)O)c1ccccc1 + Cl (hydrogen chloride)	chlorination of a saturated carbon	-128.8	-123.8	21.7
NC(C(=O)OCC(=O)O)c1ccccc1 + ClCl (chlorine) = NC(C(=O)OCC(=O)O)c1ccccc1Cl + Cl (hydrogen chloride)	chlorination of the aromatic ring	-118.1	-114.1	20.0
NC(C(=O)OCC(=O)O)c1ccccc1 + CO (methanol) = COC(=O)COC(=O)C(N)c1ccccc1 + O (water)	esterification with methanol	-23.6	-16.5	2.9
NC(C(=O)OCC(=O)O)c1ccccc1 = COC(=O)C(N)c1ccccc1 + O=C=O (carbon dioxide)	loss of carbon dioxide	-33.2	-80.2	14.1
NC(C(=O)OCC(=O)O)c1ccccc1 + O[N+](=O)[O-] (nitric acid) = NC(C(=O)OCC(=O)O)c1cccc([N+](=O)[O-])c1 + O (water)	nitration of the aromatic ring with nitric acid	-128.5	-120.8	21.2
NC(C(=O)OCC(=O)O)c1ccccc1 + C (methane) = Cc1ccccc1 (toluene) + NCC(=O)OCC(=O)O	exchange of groups with methane	13.2	-2.7	0.5
NC(C(=O)OCC(=O)O)c1ccccc1 + ClCl (chlorine) = NC(C(=O)OCC(=O)O)c1ccc(Cl)cc1 + Cl (hydrogen chloride)	chlorination of the aromatic ring	-123.7	-121.0	21.2